## Vibrations of CN(C)C[C@@H](C=O)C(F)F, C6H11F2NO (calculated, isolated molecules, harmonic)

Harmonic vibrations (cm^-1): 31, 60, 69, 104, 156, 189, 223, 253, 268, 296, 355, 406, 446, 510, 556, 637, 672, 826, 878, 910, 998, 1064, 1072, 1082, 1104, 1120, 1129, 1168, 1193, 1222, 1286, 1304, 1310, 1350, 1399, 1416, 1424, 1432, 1446, 1475, 1495, 1498, 1509, 1511, 1519, 1777, 2949, 2954, 2976, 2985, 3044, 3083, 3085, 3091, 3127, 3131, 3144
Zero-point energy: 453 kJ/mol
Entropy at 298.15 K (vibrations below 60 cm^-1 counted as 60): 440.1 J/(mol K)
Rotational constants (GHz): 1.649, 0.872, 0.734